Enthalpies of isomers of C5H7FO2 (calculated, gas phase, 298.15 K, machine-learned potential, ±0.18 kcal/mol):

| isomer | relative enthalpy (kcal/mol) |
| --- | --- |
| C=C[C@H](F)O/C=C\O | 0.0 |
| C=C[C@H](F)O/C=C/O | 4.1 |